# Computed reaction energies (isolated molecules, 298.15 K, machine-learned potential, ±3 kJ/mol)

reaction: type | heat of reaction (kJ/mol) | ΔG (kJ/mol)
- NC=CC=CC(=O)O + BrBr (bromine) -> NC(Br)C(Br)C=CC(=O)O: addition of bromine to the C=C bond | -84 | -35
- NC=CC=CC(=O)O + Cl (hydrogen chloride) -> NCC(Cl)C=CC(=O)O: addition of hydrogen chloride to the C=C bond | -11 | 33
- NC=CC=CC(=O)O + [H][H] (hydrogen) -> NCCC=CC(=O)O: hydrogenation of the C=C bond | -72 | -36
- NC=CC=CC(=O)O + C=C (ethylene) -> NC1C=CC(C(=O)O)CC1: Diels-Alder reaction with ethylene | -127 | -67
- CSc1coc(CN)n1 + ClCl (chlorine) -> CSc1nc(CN)oc1Cl + Cl (hydrogen chloride): chlorination of the aromatic ring | -104 | -102
- CSc1coc(CN)n1 + OO (hydrogen peroxide) -> CS(=O)c1coc(CN)n1 + O (water): oxidation of the sulfur atom with hydrogen peroxide | -206 | -199
- CSc1coc(CN)n1 + O[N+](=O)[O-] (nitric acid) -> CSc1nc(CN)oc1[N+](=O)[O-] + O (water): nitration of the aromatic ring with nitric acid | -105 | -97
- CSc1coc(CN)n1 + ClCl (chlorine) -> NCc1nc(SCCl)co1 + Cl (hydrogen chloride): chlorination of a saturated carbon | -114 | -110
- Nc1nccc(O)n1 + ClCl (chlorine) -> Nc1ncc(Cl)c(O)n1 + Cl (hydrogen chloride): chlorination of the aromatic ring | -106 | -105
- Nc1nccc(O)n1 + ClCl (chlorine) -> Nc1nc(O)cc(Cl)n1 + Cl (hydrogen chloride): chlorination of the aromatic ring | -129 | -127
- Nc1nccc(O)n1 + O[N+](=O)[O-] (nitric acid) -> Nc1nc(O)cc([N+](=O)[O-])n1 + O (water): nitration of the aromatic ring with nitric acid | -115 | -110
- Nc1nccc(O)n1 + O[N+](=O)[O-] (nitric acid) -> Nc1ncc([N+](=O)[O-])c(O)n1 + O (water): nitration of the aromatic ring with nitric acid | -124 | -118
- CC(=O)OC(CN)CO -> C=C(CN)OC(C)=O + O (water): loss of water | 48 | -1
- CC(=O)OC(CN)CO + O (water) -> CC(=O)O (acetic acid) + NCC(O)CO: hydrolysis of the C(=O)-O bond | 3 | 0
- CC(=O)OC(CN)CO + ClCl (chlorine) -> CC(=O)OC(CO)C(N)Cl + Cl (hydrogen chloride): chlorination of a saturated carbon | -138 | -137
- CC(=O)OC(CN)CO + C (methane) -> CC (ethane) + NCC(CO)OC=O: exchange of groups with methane | 45 | 44
- CN=CS(C)(=O)=O + [H][H] (hydrogen) -> CNCS(C)(=O)=O: hydrogenation of the C=N bond | -110 | -72
- CN=CS(C)(=O)=O + ClCl (chlorine) -> CS(=O)(=O)C=NCCl + Cl (hydrogen chloride): chlorination of a saturated carbon | -108 | -106
- CN=CS(C)(=O)=O + ClCl (chlorine) -> CN=CS(=O)(=O)CCl + Cl (hydrogen chloride): chlorination of a saturated carbon | -91 | -89
- OCCC1CC(O)C1 -> O=CCC1CC(O)C1 + [H][H] (hydrogen): loss of hydrogen from the alcohol | 69 | 33
- OCCC1CC(O)C1 -> OCCC1C=CC1 + O (water): loss of water | 65 | 19
- OCCC1CC(O)C1 + ClCl (chlorine) -> OCC(Cl)C1CC(O)C1 + Cl (hydrogen chloride): chlorination of a saturated carbon | -139 | -135
- OCCC1CC(O)C1 -> C=CC1CC(O)C1 + O (water): loss of water | 34 | -12
- Oc1ncoc1Cl + ClCl (chlorine) -> Oc1nc(Cl)oc1Cl + Cl (hydrogen chloride): chlorination of the aromatic ring | -105 | -104
- Oc1ncoc1Cl + O[N+](=O)[O-] (nitric acid) -> O=[N+]([O-])c1nc(O)c(Cl)o1 + O (water): nitration of the aromatic ring with nitric acid | -78 | -73
- C=CC(N=C=O)C(C)=O + C#N (hydrogen cyanide) -> C=CC(N=C=O)C(C)(O)C#N: addition of hydrogen cyanide to the carbonyl group | -50 | -1
- C=CC(N=C=O)C(C)=O + C=CC=C (1,3-butadiene) -> CC(=O)C(N=C=O)C1CC=CCC1: Diels-Alder reaction with 1,3-butadiene | -175 | -110
- C=CC(N=C=O)C(C)=O + C (methane) -> C=CC (propene) + CC(=O)CN=C=O: exchange of groups with methane | 13 | 3
- C=CC(N=C=O)C(C)=O + C (methane) -> C=CC(C=O)N=C=O + CC (ethane): exchange of groups with methane | 43 | 41
- ClCCC=CBr + BrBr (bromine) -> ClCCC(Br)C(Br)Br: addition of bromine to the C=C bond | -102 | -55
- ClCCC=CBr + Br (hydrogen bromide) -> ClCCC(Br)CBr: addition of hydrogen bromide to the C=C bond | -81 | -35
- ClCCC=CBr + O (water) -> OC(Br)CCCCl: addition of water to the C=C bond | -58 | -11
- ClCCC=CBr + ClCl (chlorine) -> ClC(Cl)CC=CBr + Cl (hydrogen chloride): chlorination of a saturated carbon | -114 | -111
- COCC(C)C(C)=O + CO (methanol) -> COCC(C)C(C)(O)OC: addition of methanol to the carbonyl group | -42 | 17
- COCC(C)C(C)=O + [H][H] (hydrogen) -> COCC(C)C(C)O: hydrogenation of the C=O bond | -62 | -21
- COCC(C)C(C)=O + NO (hydroxylamine) -> COCC(C)C(C)=NO + O (water): oxime formation | -40 | -31
- COCC(C)C(C)=O + CN (methylamine) -> CN=C(C)C(C)COC + O (water): imine formation with methylamine | 1 | 5
- COCCC(N)SC + ClCl (chlorine) -> COCC(Cl)C(N)SC + Cl (hydrogen chloride): chlorination of a saturated carbon | -125 | -124
- COCCC(N)SC + ClCl (chlorine) -> COC(Cl)CC(N)SC + Cl (hydrogen chloride): chlorination of a saturated carbon | -148 | -146
- COCCC(N)SC + OO (hydrogen peroxide) -> COCCC(N)S(C)=O + O (water): oxidation of the sulfur atom with hydrogen peroxide | -226 | -219
- COCCC(N)SC + C (methane) -> CCC(N)SC + COC (dimethyl ether): exchange of groups with methane | 25 | 18
- O=C(CC1CO1)OO + CSC (dimethyl sulfide) -> O=C(O)CC1CO1 (carboxymethyloxirane) + CS(C)=O (dimethyl sulfoxide): oxidation of dimethyl sulfide by the hydroperoxide | -201 | -202
- O=C(CC1CO1)OO + ClCl (chlorine) -> O=C(CC1OC1Cl)OO + Cl (hydrogen chloride): chlorination of a saturated carbon | -126 | -122
- O=C(CC1CO1)OO + [H][H] (hydrogen) -> O=C(O)CC1CO1 (carboxymethyloxirane) + O (water): reduction of the hydroperoxide with hydrogen | -329 | -340
- O=C(CC1CO1)OO + O (water) -> O=C(CC(O)CO)OO: opening of the epoxide with water | -97 | -52